Conformers (calculated, isolated molecules, atoms numbered as in the SMILES, hydrogens last, machine-learned potential, ±0.4 kJ/mol)

O=C(Cc1ccccc1)SCF:

conformer,shape,relative energy (kJ/mol)
1,O1-C2-C3-C4 84°; C2-C3-C4-C5 103°; O1-C2-S10-C11 0°; C2-S10-C11-F12 93°,0.00
2,O1-C2-C3-C4 -91°; C2-C3-C4-C5 -110°; O1-C2-S10-C11 4°; C2-S10-C11-F12 89°,0.23
3,O1-C2-C3-C4 82°; C2-C3-C4-C5 107°; O1-C2-S10-C11 -4°; C2-S10-C11-F12 -163°,11.31
4,O1-C2-C3-C4 85°; C2-C3-C4-C5 103°; O1-C2-S10-C11 -3°; C2-S10-C11-F12 -177°,11.34

O=C(Cc1ccccc1)SCOC(F)(F)F:

conformer,shape,relative energy (kJ/mol)
1,O1-C2-C3-C4 84°; C2-C3-C4-C5 -82°; O1-C2-S10-C11 -5°; C2-S10-C11-O12 -92°; S10-C11-O12-C13 -92°,0.00
2,O1-C2-C3-C4 92°; C2-C3-C4-C5 110°; O1-C2-S10-C11 -5°; C2-S10-C11-O12 -87°; S10-C11-O12-C13 174°,1.93
3,O1-C2-C3-C4 -80°; C2-C3-C4-C5 -107°; O1-C2-S10-C11 1°; C2-S10-C11-O12 -87°; S10-C11-O12-C13 173°,1.95
4,O1-C2-C3-C4 91°; C2-C3-C4-C5 107°; O1-C2-S10-C11 0°; C2-S10-C11-O12 88°; S10-C11-O12-C13 178°,1.95
5,O1-C2-C3-C4 77°; C2-C3-C4-C5 -75°; O1-C2-S10-C11 -3°; C2-S10-C11-O12 -172°; S10-C11-O12-C13 -96°,9.80

O=C(Cc1ccccc1)SCc1ccccc1:

conformer,shape,relative energy (kJ/mol)
1,O1-C2-C3-C4 95°; C2-C3-C4-C5 -55°; O1-C2-S10-C11 -17°; C2-S10-C11-C12 -69°; S10-C11-C12-C13 -64°,0.00
2,O1-C2-C3-C4 -89°; C2-C3-C4-C5 -109°; O1-C2-S10-C11 0°; C2-S10-C11-C12 -95°; S10-C11-C12-C13 82°,0.43
3,O1-C2-C3-C4 83°; C2-C3-C4-C5 107°; O1-C2-S10-C11 -2°; C2-S10-C11-C12 -174°; S10-C11-C12-C13 86°,3.01
4,O1-C2-C3-C4 -80°; C2-C3-C4-C5 69°; O1-C2-S10-C11 2°; C2-S10-C11-C12 174°; S10-C11-C12-C13 90°,3.03
5,O1-C2-C3-C4 -78°; C2-C3-C4-C5 -102°; O1-C2-S10-C11 2°; C2-S10-C11-C12 -168°; S10-C11-C12-C13 82°,3.29

O=C(Cc1ccco1)SCC(F)F:

conformer,shape,relative energy (kJ/mol)
1,O1-C2-C3-C4 154°; C2-C3-C4-C5 105°; O1-C2-S9-C10 2°; C2-S9-C10-C11 -80°; S9-C10-C11-F12 178°,0.00
2,O1-C2-C3-C4 -88°; C2-C3-C4-C5 90°; O1-C2-S9-C10 0°; C2-S9-C10-C11 80°; S9-C10-C11-F12 -178°,4.45
3,O1-C2-C3-C4 82°; C2-C3-C4-C5 -92°; O1-C2-S9-C10 0°; C2-S9-C10-C11 -79°; S9-C10-C11-F12 176°,4.51
4,O1-C2-C3-C4 79°; C2-C3-C4-C5 -97°; O1-C2-S9-C10 -2°; C2-S9-C10-C11 80°; S9-C10-C11-F12 64°,4.72
5,O1-C2-C3-C4 35°; C2-C3-C4-C5 -109°; O1-C2-S9-C10 1°; C2-S9-C10-C11 79°; S9-C10-C11-F12 -178°,4.82

O=C(Cc1ccco1)SCOC(F)(F)F:

conformer,shape,relative energy (kJ/mol)
1,O1-C2-C3-C4 86°; C2-C3-C4-C5 -93°; O1-C2-S9-C10 1°; C2-S9-C10-O11 88°; S9-C10-O11-C12 -176°,0.00
2,O1-C2-C3-C4 153°; C2-C3-C4-C5 103°; O1-C2-S9-C10 1°; C2-S9-C10-O11 -175°; S9-C10-O11-C12 -97°,2.25
3,O1-C2-C3-C4 38°; C2-C3-C4-C5 -68°; O1-C2-S9-C10 5°; C2-S9-C10-O11 86°; S9-C10-O11-C12 178°,2.46
4,O1-C2-C3-C4 -157°; C2-C3-C4-C5 -101°; O1-C2-S9-C10 -3°; C2-S9-C10-O11 -159°; S9-C10-O11-C12 -164°,4.41
5,O1-C2-C3-C4 -86°; C2-C3-C4-C5 92°; O1-C2-S9-C10 1°; C2-S9-C10-O11 -175°; S9-C10-O11-C12 98°,8.26

O=C(Cc1ccco1)SCc1ccncc1:

conformer,shape,relative energy (kJ/mol)
1,O1-C2-C3-C4 85°; C2-C3-C4-C5 -15°; O1-C2-S9-C10 -10°; C2-S9-C10-C11 -75°; S9-C10-C11-C12 109°,0.00
2,O1-C2-C3-C4 -96°; C2-C3-C4-C5 54°; O1-C2-S9-C10 10°; C2-S9-C10-C11 77°; S9-C10-C11-C12 -106°,1.30
3,O1-C2-C3-C4 -100°; C2-C3-C4-C5 61°; O1-C2-S9-C10 12°; C2-S9-C10-C11 74°; S9-C10-C11-C12 68°,1.49
4,O1-C2-C3-C4 87°; C2-C3-C4-C5 -61°; O1-C2-S9-C10 -5°; C2-S9-C10-C11 -90°; S9-C10-C11-C12 86°,1.56